**Enthalpies of isomers of C16H11N5OS (calculated, gas phase, 298.15 K, machine-learned potential, ±1.4 kJ/mol)**

isomer,relative enthalpy (kJ/mol)
C(=C\c1cccc2cc3ncncc3nc12)/COc1cnns1,0.0
C(=C/c1cccc2cc3ncncc3nc12)/COc1cnns1,5.7